**Tautomers, computed (isolated molecules, 298.15 K, from a machine-learned potential, ±2 kJ/mol)**

tautomer A	tautomer B	ΔH (A to B) (kJ/mol)	ΔG (A to B) (kJ/mol)
C=C(O)OCOCNC(C)=O	CC(=O)NCOCOC(C)=O	-107.5	-112.3
C=C(O)OCOCN=C(C)O	CC(=O)NCOCOC(C)=O	-161.9	-170.6
C=C(O)NCOCOC(C)=O	CC(=O)NCOCOC(C)=O	-110.1	-109.6
CC(=O)OCOCN=C(C)O	CC(=O)NCOCOC(C)=O	-56.9	-61.5
CC(O)=NC1CC1c1ccccc1	CC(=O)NC1CC1c1ccccc1	-46.9	-48.9
C=C(O)NC1CC1c1ccccc1	CC(=O)NC1CC1c1ccccc1	-99.8	-104.1
C=CCN(C)C(O)=CN(C)C	C=CCN(C)C(=O)CN(C)C	-78.5	-78.9
O=C(O)COC(O)=CO	O=C(O)COC(=O)CO	-106.2	-108.4
O=C(CO)OC=C(O)O	O=C(O)COC(=O)CO	-105.9	-107.1
O=CC(O)OCC(=O)O	O=C(O)COC(=O)CO	-73.3	-73.7
O=CC(O)OC=C(O)O	O=C(O)COC(=O)CO	-169.2	-171.7